Calculated bond dissociation enthalpies of CC(=O)Oc1cc(N(C)C)nc(C(C)(C)C)c1 (gas phase, 298.15 K, ±3 kJ/mol)

bond: radicals formed | bond dissociation enthalpy (kJ/mol)
- C-C: methyl radical, [CH3] + CN(C)c1cc(O[C]=O)cc(C(C)(C)C)n1 | 386.1
- C-O: acetyl radical, C[C]=O + CN(C)c1cc([O])cc(C(C)(C)C)n1 | 339.6
- C-O: CC([O])=O + CN(C)c1c[c]cc(C(C)(C)C)n1 | 417.2
- C-N: CC(=O)Oc1c[c]nc(C(C)(C)C)c1 + C[N]C | 401.5
- C-N: C[N]c1cc(OC(C)=O)cc(C(C)(C)C)n1 + methyl radical, [CH3] | 311.2
- C-C: CC(=O)Oc1c[c]nc(N(C)C)c1 + tert-butyl radical, C[C](C)C | 401.9
- C-C: C[C](C)c1cc(OC(C)=O)cc(N(C)C)n1 + methyl radical, [CH3] | 320.2
- C-H: [CH2]C(=O)Oc1cc(N(C)C)nc(C(C)(C)C)c1 + hydrogen atom, [H] | 411.6
- C-H: CC(=O)Oc1[c]c(N(C)C)nc(C(C)(C)C)c1 + hydrogen atom, [H] | 466.3
- C-H: [CH2]N(C)c1cc(OC(C)=O)cc(C(C)(C)C)n1 + hydrogen atom, [H] | 379.2
- C-H: [CH2]C(C)(C)c1cc(OC(C)=O)cc(N(C)C)n1 + hydrogen atom, [H] | 428.4
- C-H: CC(=O)Oc1[c]c(C(C)(C)C)nc(N(C)C)c1 + hydrogen atom, [H] | 475.8